Tautomeric equilibria, computed (isolated molecules, 298.15 K, ±1.7 kJ/mol):

tautomer A,tautomer B,ΔH (A to B) (kJ/mol),ΔG (A to B) (kJ/mol),B at equilibrium (%)
C=C(O)OCP(C)(C)=O,CC(=O)OCP(C)(C)=O,-97.5,-103.7,>99
N#CC(CC(F)F)=NO,N#CC(CC(F)F)N=O,72.5,70.4,<1